Distorted molecules, calculated positions (Å) and forces (eV/Å, ±0.009). Atoms in the order of the SMILES, hydrogens last

# O=C/C=N/C(=O)Cc1cccs1

Energy above the relaxed shape: 1.24 eV

atom x y z Fx Fy Fz
O1 -2.67 -1.82 2.21 4.74 1.90 0.71
C2 -1.47 -1.30 2.36 -6.33 -2.08 -1.40
C3 -1.15 -0.07 1.64 2.45 0.76 1.62
N4 0.06 0.37 1.93 -2.02 -0.93 -1.49
C5 0.45 1.56 1.29 0.54 -0.89 0.33
O6 0.09 2.60 1.76 -0.09 1.32 -0.17
C7 1.45 1.35 0.14 -4.72 2.70 -1.69
C8 0.76 0.57 -0.98 4.06 -2.38 1.64
C9 1.15 -0.75 -1.33 1.65 1.10 3.12
C10 0.34 -1.33 -2.25 -1.60 0.87 -1.12
C11 -0.65 -0.44 -2.64 -0.06 -0.29 -1.12
S12 -0.46 1.09 -1.92 -1.85 0.50 -0.77
H13 -0.77 -1.81 3.01 0.54 0.16 0.13
H14 -1.92 0.49 1.06 0.54 -0.59 0.11
H15 1.69 2.36 -0.17 0.06 -0.01 -0.12
H16 2.28 0.95 0.53 3.26 -2.20 1.17
H17 1.96 -1.35 -0.81 -0.89 1.10 -0.58
H18 0.47 -2.29 -2.66 -0.05 -1.00 -0.40
H19 -1.32 -0.54 -3.46 -0.22 -0.07 0.03

# S/C=C/C=C\C=C/c1ccco1

Energy above the relaxed shape: 0.30 eV

atom x y z Fx Fy Fz
S1 -2.44 -0.54 5.27 -0.29 -0.34 0.36
C2 -1.95 -1.23 3.74 -0.14 -0.24 0.98
C3 -1.34 -0.59 2.77 0.78 2.35 -1.51
C4 -0.96 -1.18 1.52 -0.72 -2.04 0.79
C5 -0.38 -0.65 0.43 0.59 1.01 0.29
C6 0.04 0.73 0.37 0.07 -0.64 -1.54
C7 0.61 1.35 -0.69 0.14 -0.04 0.29
C8 1.06 0.83 -1.95 -0.39 -0.86 0.10
C9 1.67 1.44 -3.01 -0.23 1.56 1.48
C10 1.88 0.50 -3.98 0.16 -1.84 -2.16
C11 1.36 -0.67 -3.54 -0.16 0.88 2.01
O12 0.88 -0.49 -2.25 0.27 -0.04 -1.14
H13 -2.06 0.72 5.06 0.11 0.08 -0.22
H14 -2.13 -2.30 3.68 -0.13 -0.04 0.01
H15 -1.14 0.51 2.82 -0.25 -0.93 0.41
H16 -1.19 -2.26 1.50 0.13 0.41 -0.24
H17 -0.16 -1.30 -0.38 0.03 -0.17 -0.43
H18 -0.15 1.37 1.19 -0.28 0.48 0.93
H19 0.81 2.40 -0.58 0.14 0.42 0.01
H20 1.91 2.47 -3.03 0.20 0.61 -0.08
H21 2.31 0.59 -4.97 0.05 0.27 0.17
H22 1.34 -1.66 -3.88 -0.07 -0.88 -0.48

# C#CC=C=CC1CC1

Energy above the relaxed shape: 0.24 eV

atom x y z Fx Fy Fz
C1 -3.02 -0.83 3.01 -0.15 -0.11 0.10
C2 -2.08 -0.18 2.63 1.29 0.90 -0.66
C3 -0.94 0.64 2.18 -1.63 0.13 1.99
C4 -0.12 0.25 1.25 -0.21 0.33 0.11
C5 0.67 -0.07 0.29 0.08 0.26 -1.05
C6 0.45 0.33 -1.13 1.02 -1.32 -0.79
C7 0.90 -0.70 -2.23 0.59 1.87 1.68
C8 1.65 0.60 -2.00 0.18 0.99 -0.73
H9 -3.83 -1.42 3.35 -0.15 -0.09 0.05
H10 -0.80 1.58 2.76 0.03 -0.79 -0.75
H11 1.54 -0.63 0.52 0.57 -0.38 0.00
H12 -0.42 0.86 -1.38 -0.70 0.41 0.12
H13 1.39 -1.57 -1.86 0.10 -0.67 0.07
H14 0.29 -0.77 -3.08 -0.63 -0.21 -0.90
H15 1.59 1.43 -2.76 -0.04 -1.20 1.02
H16 2.63 0.55 -1.50 -0.35 -0.12 -0.26

# C#CCCC(=O)C[C@H](O)CCO

Energy above the relaxed shape: 9.68 eV

atom x y z Fx Fy Fz
C1 -3.06 1.51 -0.87 5.72 4.91 0.11
C2 -2.16 2.39 -0.85 -5.92 -5.15 0.37
C3 -1.14 3.26 -0.78 5.03 4.15 -6.78
C4 0.35 2.63 -1.19 -16.13 -12.59 -3.71
C5 0.41 1.55 -0.23 3.64 -3.95 -0.77
O6 0.97 1.74 0.80 0.30 1.24 3.14
C7 0.43 0.00 -0.61 -2.37 -0.30 -3.50
C8 0.55 -0.98 0.59 -3.84 1.52 3.31
O9 1.68 -0.87 1.38 1.27 -3.48 -0.86
C10 0.27 -2.41 0.33 -1.39 -1.19 -4.08
C11 0.45 -3.52 1.35 8.97 22.98 7.75
O12 1.76 -3.41 1.84 -3.29 -13.33 -2.55
H13 -3.92 1.02 -0.89 -2.85 -1.96 -0.12
H14 -1.21 4.20 -1.67 -0.32 -2.60 2.08
H15 -0.90 3.89 -0.02 -0.07 1.14 3.19
H16 1.00 3.18 -1.20 12.04 10.25 0.03
H17 0.24 1.91 -2.32 0.23 2.84 3.00
H18 1.15 -0.16 -1.59 -1.07 0.37 2.76
H19 -0.60 -0.23 -1.17 1.75 0.24 1.29
H20 -0.32 -0.66 1.43 1.30 -0.31 -2.40
H21 1.74 0.02 1.45 0.93 4.58 0.98
H22 0.99 -2.61 -0.47 -0.02 -0.62 -0.29
H23 -0.77 -2.49 -0.18 1.53 0.10 0.88
H24 -0.20 -3.03 2.28 0.83 -1.14 -1.63
H25 -0.02 -4.18 1.20 -9.30 -17.63 -4.06
H26 2.10 -2.68 2.02 3.04 9.93 1.89